## Calculated bond lengths and angles (isolated molecules, atoms numbered as in the SMILES, hydrogens last)

### COC(=O)[C@@H](Cl)CCC(=O)O

bond    length (Å)
C1-O2   1.434
O2-C3   1.334
C3=O4   1.203
C3-C5   1.516
C5-Cl6  1.798
C5-C7   1.515
C7-C8   1.518
C8-C9   1.503
C9=O10  1.205
C9-O11  1.347

angle       value (degrees)
C1-O2-C3    114.3
O2-C3-O4    124.5
O2-C3-C5    111.1
O4-C3-C5    124.4
C3-C5-Cl6   106.5
C3-C5-C7    111.5
Cl6-C5-C7   110.8
C5-C7-C8    113.7
C7-C8-C9    113.1
C8-C9-O10   125.9
C8-C9-O11   111.6
O10-C9-O11  122.6

### C1CC[C@@H]2N[C@H]3CSC[C@@H]3[C@@H]2C1

bond     length (Å)
C1-C2    1.523
C2-C3    1.524
C3-C4    1.521
C4-N5    1.488
N5-C6    1.457
C6-C7    1.516
C7-S8    1.837
S8-C9    1.846
C9-C10   1.511
C10-C11  1.527
C11-C12  1.530
C12-C1   1.524
C11-C4   1.551
C10-C6   1.522

angle       value (degrees)
C2-C1-C12   110.2
C1-C2-C3    110.0
C2-C3-C4    113.0
C3-C4-N5    112.9
C3-C4-C11   115.1
N5-C4-C11   106.2
C4-N5-C6    107.6
N5-C6-C7    120.0
N5-C6-C10   103.8
C7-C6-C10   104.7
C6-C7-S8    102.6
C7-S8-C9    95.0
S8-C9-C10   103.2
C9-C10-C11  125.9